Heats of reaction (computed, isolated molecules, 298.15 K, machine-learned potential, ±0.7 kcal/mol):

reaction,type,reaction enthalpy (kcal/mol)
CN + Cc1nccc(CO)n1 → NCc1nccc(CO)n1 + C,reverse of the exchange of groups with methane,-4.2
NCc1nc(Cl)cc(CO)n1 + Cl → NCc1nccc(CO)n1 + ClCl,reverse of the chlorination of the aromatic ring,30.7
NCc1nc(CO)cc([N+](=O)[O-])n1 + O → NCc1nccc(CO)n1 + O[N+](=O)[O-],reverse of the nitration of the aromatic ring with nitric acid,26.7
O=[N+]([O-])c1ccc(Cl)c(CCC(F)(F)F)c1 + Cl → O=[N+]([O-])c1cccc(CCC(F)(F)F)c1 + ClCl,reverse of the chlorination of the aromatic ring,29.0
O=[N+]([O-])c1cccc(CC(Cl)C(F)(F)F)c1 + Cl → O=[N+]([O-])c1cccc(CCC(F)(F)F)c1 + ClCl,reverse of the chlorination of a saturated carbon,25.1
CCCc1cccc([N+](=O)[O-])c1 + FC(F)F → O=[N+]([O-])c1cccc(CCC(F)(F)F)c1 + C,reverse of the exchange of groups with methane,-9.0
O=[N+]([O-])c1cc(CCC(F)(F)F)ccc1Cl + Cl → O=[N+]([O-])c1cccc(CCC(F)(F)F)c1 + ClCl,reverse of the chlorination of the aromatic ring,22.0
COOC(C)C(Cl)CC(N)=O + Cl → COOC(C)CCC(N)=O + ClCl,reverse of the chlorination of a saturated carbon,29.6
CC(N)=O + CCC(C)OOC → COOC(C)CCC(N)=O + C,reverse of the exchange of groups with methane,-4.0
COOC(CCl)CCC(N)=O + Cl → COOC(C)CCC(N)=O + ClCl,reverse of the chlorination of a saturated carbon,27.4
CCCC(N)=O + CCOOC → COOC(C)CCC(N)=O + C,reverse of the exchange of groups with methane,-7.6